**Calculated electron affinities of radicals (isolated molecules, 298.15 K, from a machine-learned potential, ±0.5 kcal/mol)**

| radical | anion | electron affinity (kcal/mol) |
| --- | --- | --- |
| [CH2]C(=O)COCOCOc1ccccc1 | [CH2-]C(=O)COCOCOc1ccccc1 | 51.7 |
| CC(=O)[CH]OCOCOc1ccccc1 | CC(=O)[CH-]OCOCOc1ccccc1 | 42.5 |
| [CH2]C(=O)COCOCc1ccccc1 | [CH2-]C(=O)COCOCc1ccccc1 | 52.5 |
| CC(=O)[CH]OCOCc1ccccc1 | CC(=O)[CH-]OCOCc1ccccc1 | 43.2 |
| [CH2]C(=O)NCOCOCC#N | [CH2-]C(=O)NCOCOCC#N | 52.2 |
| CC(=O)[N]COCOCC#N | CC(=O)[N-]COCOCC#N | 76.9 |
| [CH2]C(=O)NCOCOCN | [CH2-]C(=O)NCOCOCN | 45.6 |
| CC(=O)[N]COCOCN | CC(=O)[N-]COCOCN | 71.1 |
| [CH2]C(=O)NCOCOC[N+](=O)[O-] | [CH2-]C(=O)NCOCOC[N+](=O)[O-] | 49.3 |
| CC(=O)[N]COCOC[N+](=O)[O-] | CC(=O)[N-]COCOC[N+](=O)[O-] | 76.4 |
| [CH2]C(=O)OCOCOCBr | [CH2-]C(=O)OCOCOCBr | 52.5 |
| [CH2]C(=O)OCOCOCC(=O)O | [CH2-]C(=O)OCOCOCC(=O)O | 59.9 |
| CC(=O)OCOCO[CH]C(=O)O | CC(=O)OCOCO[CH-]C(=O)O | 38.3 |
| CC(=O)OCOCOCC([O])=O | CC(=O)OCOCOCC(=O)[O-] | 91.7 |
| [CH2]C(=O)OCOCOCS(C)=O | [CH2-]C(=O)OCOCOCS(C)=O | 58.6 |
| CC(=O)OCOCO[CH]S(C)=O | CC(=O)OCOCO[CH-]S(C)=O | 38.7 |
| [CH2]S(=O)COCOCOC(C)=O | [CH2-]S(=O)COCOCOC(C)=O | 47.4 |
| CC(C)COCO[CH]C(N)=O | CC(C)COCO[CH-]C(N)=O | 29.5 |
| CC(C)COCOCC([NH])=O | CC(C)COCOCC([NH-])=O | 70.5 |
| CC(C)COCO[CH]C=O | CC(C)COCO[CH-]C=O | 38.3 |